**Calculated geometry (isolated molecules, Å, at the energy minimum)**

31
C11H13NO5S
O -1.9848 4.0373 0.8318
H -1.7840 3.2270 2.7331
O 1.8355 -1.1535 1.1939
C 0.4921 -3.2598 0.4603
H 0.5609 -4.3424 0.5269
O -0.2032 -1.7662 -1.1845
H 3.3365 -3.0759 -0.2485
C -1.5962 2.9896 0.0690
H -0.4220 -2.9026 0.9297
H 0.2578 0.1671 0.0013
H -2.1269 1.9366 -3.0987
C -0.4149 0.9298 -0.3560
S 1.7991 -2.5629 1.4603
C -1.4760 4.0980 2.1534
H -2.7445 3.7711 -1.5576
C -0.6068 -0.1397 -2.6485
C 0.6101 -2.8193 -0.9791
C -0.7442 1.9744 0.5007
H 4.0842 -2.8269 1.3615
H 3.2407 -4.3606 1.0001
H -1.8979 4.9949 2.5930
H -0.7169 0.1466 -3.6897
H -0.3272 1.9791 1.4954
C -1.7473 1.9396 -2.0851
C -0.9189 0.8907 -1.6577
O 1.3495 -3.3198 -1.7764
N -0.2347 -1.3623 -2.5544
C -2.0970 2.9689 -1.2352
H -0.3878 4.1684 2.1516
C 3.2673 -3.2909 0.8137
O 1.5972 -3.0364 2.7956
SMILES: COc1ccc(/C=N\OC(=O)CS(C)(=O)=O)cc1

29
C8H14N4O2S
H -2.0197 -1.3020 -0.1410
H -0.3744 -2.4871 1.4158
O 1.2949 1.4975 -3.8447
N 1.9692 -0.7116 -1.8426
H -2.6055 0.3364 3.2134
H -2.5759 -1.5924 1.5181
H -1.8819 1.1469 0.3587
N 0.5091 -2.5690 0.9418
O 1.7530 3.0598 -1.9581
H -3.6705 1.2024 2.1070
C 1.5338 0.4900 -1.4852
H 0.0055 1.1255 1.9541
H 1.9511 -2.6971 -1.3007
C 1.6082 -1.7027 -1.0367
S 1.9466 1.8129 -2.6154
C -2.6270 1.0203 2.3623
H -0.3367 -0.5554 2.3474
C 0.4375 -0.1889 0.3792
H 4.0502 2.4824 -2.6427
N 3.5608 1.6132 -2.7914
C -1.8744 0.4262 1.1801
H -3.5703 -0.6699 0.3996
H -2.1847 1.9646 2.6775
C -0.4043 0.1966 1.5570
C -2.5426 -0.8587 0.7074
N 0.8007 0.8078 -0.4365
C 0.8231 -1.5080 0.1020
H 0.6159 -3.4762 0.5184
H 3.8081 1.1364 -3.6447
SMILES: CC(C)Cc1nc(S(N)(=O)=O)ncc1N

7
C3H2N2
C 1.2502 -0.1038 -0.1780
N -1.8091 -1.2086 1.0076
H -0.4447 0.5295 -1.2286
H -0.1581 1.3701 0.2918
N 2.3436 -0.4741 -0.1780
C -1.0558 -0.5102 0.4809
C -0.1262 0.3970 -0.1958
SMILES: N#CCC#N